## Calculated heats of reaction (isolated molecules, 298.15 K, from a machine-learned potential, ±0.7 kcal/mol)

{"reaction": "COc1cc(C(C)(C)C)on1 + C -> CC(C)C + COc1cc(C)on1", "type": "exchange of groups with methane", "delta_h_kcal_per_mol": 4.6, "gibbs_energy_of_reaction_kcal_per_mol": 2.4, "log10_k": -1.7}
{"reaction": "COc1cc(C(C)(C)C)on1 + ClCl -> COc1cc(C(C)(C)CCl)on1 + Cl", "type": "chlorination of a saturated carbon", "delta_h_kcal_per_mol": -27.9, "gibbs_energy_of_reaction_kcal_per_mol": -27.2, "log10_k": 20.0}
{"reaction": "COc1cc(C(C)(C)C)on1 + ClCl -> CC(C)(C)c1cc(OCCl)no1 + Cl", "type": "chlorination of a saturated carbon", "delta_h_kcal_per_mol": -28.4, "gibbs_energy_of_reaction_kcal_per_mol": -27.6, "log10_k": 20.2}
{"reaction": "COc1cc(C(C)(C)C)on1 + ClCl -> COc1noc(C(C)(C)C)c1Cl + Cl", "type": "chlorination of the aromatic ring", "delta_h_kcal_per_mol": -23.5, "gibbs_energy_of_reaction_kcal_per_mol": -22.8, "log10_k": 16.7}
{"reaction": "COc1cc(C(C)(C)C)on1 + O[N+](=O)[O-] -> COc1noc(C(C)(C)C)c1[N+](=O)[O-] + O", "type": "nitration of the aromatic ring with nitric acid", "delta_h_kcal_per_mol": -20.9, "gibbs_energy_of_reaction_kcal_per_mol": -18.9, "log10_k": 13.8}